## Calculated isomers (isolated molecules, 298.15 K)

### C12H25N (±0.2 kcal/mol)

isomer	enthalpy above the lowest of these (kcal/mol)
CC(C)[C@H]1CCC[C@@H](N(C)C)CC1	0.0
CC(C)[C@H]1CCC[C@H](N(C)C)CC1	0.2

### C9H14N2O (±0.2 kcal/mol)

isomer	enthalpy above the lowest of these (kcal/mol)
C[C@@H](CO)[C@H](C)c1ccncn1	0.0
C[C@H](CO)[C@H](C)c1ccncn1	1.1

### C7H13FN4O4Si (±0.3 kcal/mol)

isomer	enthalpy above the lowest of these (kcal/mol)
CN(/C=N/O)C[Si@](C)(CO)Oc1nc(F)no1	0.0
CN(/C=N\O)C[Si@](C)(CO)Oc1nc(F)no1	3.9

### C13H15F6NO3 (±0.3 kcal/mol)

isomer	enthalpy above the lowest of these (kcal/mol)
FC(F)(F)Cc1cc(OC[C@@H]2CC[C@@H](OC(F)(F)F)CC2)no1	0.0
FC(F)(F)Cc1cc(OC[C@@H]2CC[C@H](OC(F)(F)F)CC2)no1	0.2

### C7H12O3 (±0.2 kcal/mol)

isomer	enthalpy above the lowest of these (kcal/mol)
O=C(O)C/C=C/CCCO	0.0
O=C(O)C/C=C\CCCO	0.6

### C8H11NO2 (±0.5 kcal/mol)

isomer	enthalpy above the lowest of these (kcal/mol)
CC(C)[C@H]1C[C@@H](C#N)C(=O)O1	0.0
N[C@](O)(CO)c1ccccc1	1.0
CC(=O)c1coc(C(C)C)n1	4.8
CC/C(O)=C/C(=O)CCC#N	5.4
CCOc1cc(N)cc(O)c1	6.0
CC(C)C(=O)CC(=O)CC#N	9.5
C[C@H]1Cc2ocnc2[C@@]1(C)O	17.0
NCC/C(O)=C/c1ccco1	23.9
O=C(O)/N=C/C=C/C1CCC1	27.5
CC(=O)c1cocc1N(C)C	31.2
C=CO[C@H](/C=C/CC#N)CO	46.9
C=C[C@H](N/C=C\C=O)[C@H]1CO1	59.0